## Computed enthalpies of isomers (gas phase, 298.15 K)

### C16H20O2 (±0.012 eV)

| isomer | relative enthalpy (eV) |
| --- | --- |
| C=C(CO/C=C\c1ccc(OC)cc1)C1CCC1 | 0.000 |
| C=C(CO/C=C/c1ccc(OC)cc1)C1CCC1 | 0.053 |

### C7H9ClO2 (±0.009 eV)

| isomer | relative enthalpy (eV) |
| --- | --- |
| C#C[C@]1(OC)C[C@H](Cl)CO1 | 0.000 |
| C#C[C@]1(OC)C[C@@H](Cl)CO1 | 0.014 |

### C12H17F3 (±0.011 eV)

| isomer | relative enthalpy (eV) |
| --- | --- |
| C=C[C@]12CCCC[C@@]1(C(F)(F)F)CCC2 | 0.000 |
| C=C[C@]12CCCC[C@]1(C(F)(F)F)CCC2 | 0.366 |

### C12H23NO (±0.03 eV)

| isomer | relative enthalpy (eV) |
| --- | --- |
| CCO[C@H]1CCCC[C@H]2NCCC[C@@H]21 | 0.000 |
| CC[C@H]1C[C@H]2CCCCC[C@@]2(NO)C1 | 0.784 |